## Calculated reaction enthalpies from bond strengths (isolated molecules, 298.15 K, bond dissociation enthalpies in kcal/mol, ±0.5 kcal/mol)

O=C(O)Cn1ccnn1 + bromine (BrBr) → O=C(O)Br + BrCn1ccnn1; broken C-C in O=C(O)Cn1ccnn1 84.1, Br-Br in bromine (BrBr) 46.0; formed C-Br in O=C(O)Br 68.8, C-Br in BrCn1ccnn1 62.4; ΔH 130.1 - 131.2 = -1.1 kcal/mol